Calculated conformers (isolated molecules, atoms numbered as in the SMILES, hydrogens last, machine-learned potential, ±0.1 kcal/mol)

**CC[C@@H]1COC(=O)[C@H]1S(C)(=O)=O**

conformer	shape	energy above the lowest (kcal/mol)
1	C1-C2-C3-C4 -176°; C6-C8-S9-C10 -61°	0.00
2	C1-C2-C3-C4 -71°; C6-C8-S9-C10 -63°	0.15
3	C1-C2-C3-C4 -63°; C6-C8-S9-C10 -64°	0.62
4	C1-C2-C3-C4 73°; C6-C8-S9-C10 -61°	1.63
5	C1-C2-C3-C4 -63°; C6-C8-S9-C10 37°	3.32

**CC[C@@H]1COC(=O)[C@@H]1c1ccc(C)cc1**

conformer	shape	energy above the lowest (kcal/mol)
1	C1-C2-C3-C4 -170°; C6-C8-C9-C10 143°	0.00
2	C1-C2-C3-C4 -63°; C6-C8-C9-C10 150°	0.01
3	C1-C2-C3-C4 -71°; C6-C8-C9-C10 159°	0.10
4	C1-C2-C3-C4 52°; C6-C8-C9-C10 169°	0.76

**CC[C@@H]1COC(=O)[C@@H]1c1ccc(F)cc1**

conformer	shape	energy above the lowest (kcal/mol)
1	C1-C2-C3-C4 -72°; C6-C8-C9-C10 158°	0.00
2	C1-C2-C3-C4 -63°; C6-C8-C9-C10 151°	0.17
3	C1-C2-C3-C4 -170°; C6-C8-C9-C10 -38°	0.19
4	C1-C2-C3-C4 52°; C6-C8-C9-C10 169°	0.66

**CC[C@@H]1COC(=O)[C@H]1c1ccc(F)cc1**

conformer	shape	energy above the lowest (kcal/mol)
1	C1-C2-C3-C4 -64°; C6-C8-C9-C10 46°	0.00
2	C1-C2-C3-C4 -175°; C6-C8-C9-C10 61°	0.65
3	C1-C2-C3-C4 -62°; C6-C8-C9-C10 114°	0.86
4	C1-C2-C3-C4 63°; C6-C8-C9-C10 45°	1.19
5	C1-C2-C3-C4 -176°; C6-C8-C9-C10 -163°	1.32

**CC[C@@H]1COC(=O)[C@@H]1c1ccc(OC)cc1**

conformer	shape	energy above the lowest (kcal/mol)
1	C1-C2-C3-C4 -72°; C6-C8-C9-C10 160°; C11-C12-O13-C14 -179°	0.00
2	C1-C2-C3-C4 -63°; C6-C8-C9-C10 -31°; C11-C12-O13-C14 0°	0.02
3	C1-C2-C3-C4 -170°; C6-C8-C9-C10 144°; C11-C12-O13-C14 180°	0.03
4	C1-C2-C3-C4 -170°; C6-C8-C9-C10 -39°; C11-C12-O13-C14 178°	0.07
5	C1-C2-C3-C4 53°; C6-C8-C9-C10 -12°; C11-C12-O13-C14 1°	0.59

**CC[C@@H]1COC(=O)[C@@H]1c1ccco1**

conformer	shape	energy above the lowest (kcal/mol)
1	C1-C2-C3-C4 -72°; C6-C8-C9-C10 -2°	0.00
2	C1-C2-C3-C4 -176°; C6-C8-C9-C10 124°	0.08
3	C1-C2-C3-C4 53°; C6-C8-C9-C10 -1°	0.35
4	C1-C2-C3-C4 -64°; C6-C8-C9-C10 -19°	0.66
5	C1-C2-C3-C4 -71°; C6-C8-C9-C10 134°	1.69